**Effects of one substituent, computed (isolated molecules, 298.15 K, from a machine-learned potential, ±1.9 kJ/mol)**

Bond dissociation enthalpy

substituent: molecule; product; bond dissociation enthalpy (kJ/mol)
hydroxymethyl: CC(CO)CO; CC([CH]O)CO + [H]; 392.2
mercapto: CC(S)CO; CC(S)[CH]O + [H]; 394.5
acetyl: CC(=O)C(C)CO; CC(=O)C(C)[CH]O + [H]; 395.3
isopropyl: CC(C)C(C)CO; CC(C)C(C)[CH]O + [H]; 396.2
nitro: CC(CO)[N+](=O)[O-]; CC([CH]O)[N+](=O)[O-] + [H]; 397.1

4-aminophenyl: Nc1ccc(C(F)Cc2ccccc2)cc1; Nc1ccc([CH]F)cc1 + [CH2]c1ccccc1; 286.6
4-chlorophenyl: FC(Cc1ccccc1)c1ccc(Cl)cc1; F[CH]c1ccc(Cl)cc1 + [CH2]c1ccccc1; 287.5
4-fluorophenyl: Fc1ccc(C(F)Cc2ccccc2)cc1; F[CH]c1ccc(F)cc1 + [CH2]c1ccccc1; 289.4
H: FCCc1ccccc1; [CH2]F + [CH2]c1ccccc1; 334.6
phenoxy: FC(Cc1ccccc1)Oc1ccccc1; F[CH]Oc1ccccc1 + [CH2]c1ccccc1; 343.7

Deprotonation enthalpy

substituent: molecule; product; deprotonation enthalpy (kJ/mol)
nitro: O=[N+]([O-])C1C=CCC1; O=[N+]([O-])[C-]1C=CCC1; 1459.0
formyl: O=CC1C=CCC1; O=C[C-]1C=CCC1; 1480.5
acetyl: CC(=O)C1C=CCC1; CC(=O)[C-]1C=CCC1; 1495.8
carboxy: O=C(O)C1C=CCC1; O=C(O)[C-]1C=CCC1; 1503.5
methoxycarbonyl: COC(=O)C1C=CCC1; COC(=O)[C-]1C=CCC1; 1515.1